**Computed bond dissociation enthalpy by substituent (gas phase, 298.15 K, from a machine-learned potential, ±0.5 kcal/mol)**

substituent,molecule,product,bond dissociation enthalpy (kcal/mol)
amino,Nc1ccc(F)[nH]1,NC1=CC=C(F)[N]1 + [H],70.7
methoxy,COc1ccc(F)[nH]1,COC1=CC=C(F)[N]1 + [H],72.4
fluoro,Fc1ccc(F)[nH]1,FC1=CC=C(F)[N]1 + [H],77.2
phenyl,Fc1ccc(-c2ccccc2)[nH]1,FC1=CC=C(c2ccccc2)[N]1 + [H],79.1
isopropyl,CC(C)c1ccc(F)[nH]1,CC(C)C1=CC=C(F)[N]1 + [H],82.4
H,Fc1ccc[nH]1,FC1=CC=C[N]1 + [H],86.0
acetyl,CC(=O)c1ccc(F)[nH]1,CC(=O)C1=CC=C(F)[N]1 + [H],89.6
nitro,O=[N+]([O-])c1ccc(F)[nH]1,O=[N+]([O-])C1=CC=C(F)[N]1 + [H],91.1

substituent,molecule,product,bond dissociation enthalpy (kcal/mol)
2-thienyl,CC(=O)CC(O)c1cccs1,CC(=O)C[C](O)c1cccs1 + [H],82.6
4-fluorophenyl,CC(=O)CC(O)c1ccc(F)cc1,CC(=O)C[C](O)c1ccc(F)cc1 + [H],83.7
propynyl,CC#CC(O)CC(C)=O,CC#C[C](O)CC(C)=O + [H],83.8
dihydroxyboryl,CC(=O)CC(O)B(O)O,CC(=O)C[C](O)B(O)O + [H],84.7
chloromethyl,CC(=O)CC(O)CCl,CC(=O)C[C](O)CCl + [H],91.6
benzyl,CC(=O)CC(O)Cc1ccccc1,CC(=O)C[C](O)Cc1ccccc1 + [H],93.5
tert-butyl,CC(=O)CC(O)C(C)(C)C,CC(=O)C[C](O)C(C)(C)C + [H],93.7
trifluoromethyl,CC(=O)CC(O)C(F)(F)F,CC(=O)C[C](O)C(F)(F)F + [H],94.3

substituent,molecule,product,bond dissociation enthalpy (kcal/mol)
tert-butyl,CC(=O)Nc1ccnc(C(C)(C)C)n1,CC(=O)Nc1c[c]nc(C(C)(C)C)n1 + [H],106.6
phenyl,CC(=O)Nc1ccnc(-c2ccccc2)n1,CC(=O)Nc1c[c]nc(-c2ccccc2)n1 + [H],107.2
aminomethyl,CC(=O)Nc1ccnc(CN)n1,CC(=O)Nc1c[c]nc(CN)n1 + [H],107.4
acetamido,CC(=O)Nc1ccnc(NC(C)=O)n1,CC(=O)Nc1c[c]nc(NC(C)=O)n1 + [H],107.8
bromo,CC(=O)Nc1ccnc(Br)n1,CC(=O)Nc1c[c]nc(Br)n1 + [H],108.5
hydroxymethyl,CC(=O)Nc1ccnc(CO)n1,CC(=O)Nc1c[c]nc(CO)n1 + [H],108.5
trifluoromethyl,CC(=O)Nc1ccnc(C(F)(F)F)n1,CC(=O)Nc1c[c]nc(C(F)(F)F)n1 + [H],108.8
methylsulfonyl,CC(=O)Nc1ccnc(S(C)(=O)=O)n1,CC(=O)Nc1c[c]nc(S(C)(=O)=O)n1 + [H],109.2